Computed conformers (gas phase, atoms numbered as in the SMILES, hydrogens last, ±0.004 eV)

N#C[C@H](C=O)CCc1ccccc1:

conformer	shape	relative energy (eV)
1	C2-C3-C4-O5 -140°; C2-C3-C6-C7 -59°; C3-C6-C7-C8 -56°; C6-C7-C8-C9 -71°	0.000
2	C2-C3-C4-O5 171°; C2-C3-C6-C7 48°; C3-C6-C7-C8 55°; C6-C7-C8-C9 -108°	0.011
3	C2-C3-C4-O5 152°; C2-C3-C6-C7 -57°; C3-C6-C7-C8 -57°; C6-C7-C8-C9 -73°	0.021
4	C2-C3-C4-O5 -145°; C2-C3-C6-C7 56°; C3-C6-C7-C8 179°; C6-C7-C8-C9 -84°	0.051
5	C2-C3-C4-O5 16°; C2-C3-C6-C7 51°; C3-C6-C7-C8 58°; C6-C7-C8-C9 -107°	0.059

N#C[C@H](C=O)CF:

conformer	shape	relative energy (eV)
1	C2-C3-C4-O5 -136°; C2-C3-C6-F7 -64°	0.000
2	C2-C3-C4-O5 -115°; C2-C3-C6-F7 -166°	0.013